## Calculated bond lengths and angles (gas phase, atoms numbered as in the SMILES, hydrogens last)

### CC#C[C@]12CC[C@H](/C=N/O)[C@@](Br)(OC(F)(F)F)[C@H]1C[C@H](C#N)O2

bond	length (Å)
C1-C2	1.458
C2#C3	1.205
C3-C4	1.461
C4-C5	1.529
C5-C6	1.518
C6-C7	1.523
C7-C8	1.499
C8=N9	1.272
N9-O10	1.399
C7-C11	1.533
C11-Br12	1.961
C11-O13	1.430
O13-C14	1.354
C14-F15	1.325
C14-F16	1.330
C14-F17	1.325
C11-C18	1.532
C18-C19	1.528
C19-C20	1.527
C20-C21	1.479
C21#N22	1.156
C20-O23	1.417
C18-C4	1.549
O23-C4	1.448

angle	value (degrees)
C1-C2-C3	178.6
C2-C3-C4	178.8
C3-C4-C5	111.0
C3-C4-C18	112.5
C3-C4-O23	108.6
C5-C4-C18	112.5
C5-C4-O23	107.8
C18-C4-O23	104.0
C4-C5-C6	111.8
C5-C6-C7	109.9
C6-C7-C8	113.9
C6-C7-C11	111.6
C8-C7-C11	111.0
C7-C8-N9	119.4

### CC#C[C@]12CC[C@H](/C=N\O)[C@](Br)(OC(F)(F)F)[C@H]1C[C@H](C#N)O2

bond	length (Å)
C1-C2	1.458
C2#C3	1.206
C3-C4	1.460
C4-C5	1.531
C5-C6	1.519
C6-C7	1.537
C7-C8	1.498
C8=N9	1.275
N9-O10	1.406
C7-C11	1.526
C11-Br12	1.968
C11-O13	1.424
O13-C14	1.352
C14-F15	1.328
C14-F16	1.324
C14-F17	1.330
C11-C18	1.526
C18-C19	1.525
C19-C20	1.531
C20-C21	1.478
C21#N22	1.156
C20-O23	1.420
C18-C4	1.549
O23-C4	1.444

angle	value (degrees)
C1-C2-C3	179.1
C2-C3-C4	177.8
C3-C4-C5	111.4
C3-C4-C18	112.0
C3-C4-O23	108.9
C5-C4-C18	112.2
C5-C4-O23	108.2
C18-C4-O23	103.7
C4-C5-C6	112.2
C5-C6-C7	110.0
C6-C7-C8	111.1
C6-C7-C11	109.5
C8-C7-C11	111.9
C7-C8-N9	125.0

### COCC(C)(C)c1ncc2ccc(N(C)C)c(C)c2n1

bond	length (Å)
C1-O2	1.407
O2-C3	1.410
C3-C4	1.524
C4-C5	1.523
C4-C6	1.532
C4-C7	1.517
C7:N8	1.370
N8:C9	1.308
C9:C10	1.411
C10:C11	1.408
C11:C12	1.369
C12:C13	1.422
C13-N14	1.413
N14-C15	1.457
N14-C16	1.449
C13:C17	1.392
C17-C18	1.499
C17:C19	1.418
C19:N20	1.366
N20:C7	1.309
C19:C10	1.409

angle	value (degrees)
C1-O2-C3	111.3
O2-C3-C4	109.3
C3-C4-C5	110.1
C3-C4-C6	107.8
C3-C4-C7	108.6
C5-C4-C6	110.1
C5-C4-C7	111.7
C6-C4-C7	108.4
C4-C7-N8	114.8
C4-C7-N20	119.0
N8-C7-N20	126.2
C7-N8-C9	116.2
N8-C9-C10	123.2
C9-C10-C11	123.9